## Bond dissociation enthalpies, computed (isolated molecules, 298.15 K, some bonds left out, machine-learned potential, ±0.5 kcal/mol)

### C=C(C)C1CC1C=CCF

bond: radicals formed, bond dissociation enthalpy (kcal/mol)
C-C: C=C(C)C1[CH]C1 + [CH]=CCF, 112.3
C-H: [CH]=C(C)C1CC1C=CCF + [H] (hydrogen atom), 112.3
C-H: C=C(C)C1CC1C=[C]CF + [H] (hydrogen atom), 110.7
C-H: C=C(C)C1[CH]C1C=CCF + [H] (hydrogen atom), 109.4
C-C: C=[C]C + FCC=CC1[CH]C1, 108.6
C-H: C=C(C)C1CC1[C]=CCF + [H] (hydrogen atom), 108.4
C-C: [CH]=CC1CC1C(=C)C + [CH2]F, 103.0
C-C: C=[C]C1CC1C=CCF + [CH3] (methyl radical), 98.9
C-F: [CH2]C=CC1CC1C(=C)C + [F] (fluorine atom), 96.6
C-H: C=C(C)[C]1CC1C=CCF + [H] (hydrogen atom), 96.2
C-H: C=C(C)C1C[C]1C=CCF + [H] (hydrogen atom), 95.5
C-H: [CH2]C(=C)C1CC1C=CCF + [H] (hydrogen atom), 90.9
C-H: C=C(C)C1CC1C=C[CH]F + [H] (hydrogen atom), 85.2

### C=C(C)C1CC1C=Cc1ccc([N+](=O)[O-])cc1

C-C: [CH]=CC1CC1C(=C)C + O=[N+]([O-])c1cc[c]cc1, 119.0
C-H: C=C(C)C1CC1C=Cc1c[c]c([N+](=O)[O-])cc1 + [H] (hydrogen atom), 115.4
C-H: C=C(C)C1CC1C=Cc1[c]cc([N+](=O)[O-])cc1 + [H] (hydrogen atom), 113.6
C-C: C=C(C)C1[CH]C1 + [CH]=Cc1ccc([N+](=O)[O-])cc1, 112.7
C-H: [CH]=C(C)C1CC1C=Cc1ccc([N+](=O)[O-])cc1 + [H] (hydrogen atom), 112.3
C-H: C=C(C)C1[CH]C1C=Cc1ccc([N+](=O)[O-])cc1 + [H] (hydrogen atom), 109.4
C-C: C=[C]C + O=[N+]([O-])c1ccc(C=CC2[CH]C2)cc1, 109.0
C-H: C=C(C)C1CC1[C]=Cc1ccc([N+](=O)[O-])cc1 + [H] (hydrogen atom), 107.8
C-H: C=C(C)C1CC1C=[C]c1ccc([N+](=O)[O-])cc1 + [H] (hydrogen atom), 103.8
C-C: C=[C]C1CC1C=Cc1ccc([N+](=O)[O-])cc1 + [CH3] (methyl radical), 99.2
C-H: C=C(C)[C]1CC1C=Cc1ccc([N+](=O)[O-])cc1 + [H] (hydrogen atom), 96.5
C-H: [CH2]C(=C)C1CC1C=Cc1ccc([N+](=O)[O-])cc1 + [H] (hydrogen atom), 91.3
C-H: C=C(C)C1C[C]1C=Cc1ccc([N+](=O)[O-])cc1 + [H] (hydrogen atom), 91.0

### C=CC1CC1C(C)=O

C-H: [CH]=CC1CC1C(C)=O + [H] (hydrogen atom), 111.5
C-C: [CH]=C (vinyl radical) + CC(=O)C1[CH]C1, 110.4
C-H: C=CC1[CH]C1C(C)=O + [H] (hydrogen atom), 109.1
C-H: C=[C]C1CC1C(C)=O + [H] (hydrogen atom), 106.6
C-H: C=CC1C[C]1C(C)=O + [H] (hydrogen atom), 104.8
C-H: C=C[C]1CC1C(C)=O + [H] (hydrogen atom), 96.5
C-H: [CH2]C(=O)C1CC1C=C + [H] (hydrogen atom), 96.2
C-C: C=CC1[CH]C1 + C[C]=O (acetyl radical), 94.2
C-C: C=CC1CC1[C]=O + [CH3] (methyl radical), 85.3

### C=CC1CC1C(C)C

C-H: [CH]=CC1CC1C(C)C + [H] (hydrogen atom), 111.5
C-C: [CH]=C (vinyl radical) + CC(C)C1[CH]C1, 109.9
C-H: C=CC1[CH]C1C(C)C + [H] (hydrogen atom), 108.7
C-H: C=[C]C1CC1C(C)C + [H] (hydrogen atom), 106.4
C-H: C=CC1C[C]1C(C)C + [H] (hydrogen atom), 105.3
C-H: [CH2]C(C)C1CC1C=C + [H] (hydrogen atom), 101.8
C-C: C=CC1[CH]C1 + C[CH]C (isopropyl radical), 96.3
C-H: C=CC1CC1[C](C)C + [H] (hydrogen atom), 95.9
C-H: C=C[C]1CC1C(C)C + [H] (hydrogen atom), 94.9
C-C: C=CC1CC1[CH]C + [CH3] (methyl radical), 86.4

### C=CC1CC1C(F)(F)F

C-F: C=CC1CC1[C](F)F + [F] (fluorine atom), 126.1
C-H: [CH]=CC1CC1C(F)(F)F + [H] (hydrogen atom), 111.3
C-C: [CH]=C (vinyl radical) + FC(F)(F)C1[CH]C1, 110.4
C-H: C=CC1[CH]C1C(F)(F)F + [H] (hydrogen atom), 110.3
C-H: C=CC1C[C]1C(F)(F)F + [H] (hydrogen atom), 109.7
C-C: C=CC1[CH]C1 + F[C](F)F, 108.6
C-H: C=[C]C1CC1C(F)(F)F + [H] (hydrogen atom), 107.5
C-H: C=C[C]1CC1C(F)(F)F + [H] (hydrogen atom), 95.8

### C=CC1CC1C=C

C-H: [CH]=CC1CC1C=C + [H] (hydrogen atom), 111.6
C-C: [CH]=C (vinyl radical) + C=CC1[CH]C1, 109.3
C-H: C=CC1[CH]C1C=C + [H] (hydrogen atom), 108.5
C-H: C=[C]C1CC1C=C + [H] (hydrogen atom), 107.0
C-H: C=C[C]1CC1C=C + [H] (hydrogen atom), 94.9

### C=CC1CC1C=CCC

C-H: [CH]=CC1CC1C=CCC + [H] (hydrogen atom), 111.5
C-C: [CH]=C (vinyl radical) + CCC=CC1[CH]C1, 110.1
C-C: C=CC1[CH]C1 + [CH]=CCC, 110.1
C-H: C=CC1CC1C=[C]CC + [H] (hydrogen atom), 108.5
C-H: C=CC1[CH]C1C=CCC + [H] (hydrogen atom), 108.2
C-H: C=[C]C1CC1C=CCC + [H] (hydrogen atom), 107.5
C-H: C=CC1CC1[C]=CCC + [H] (hydrogen atom), 107.3
C-H: [CH2]CC=CC1CC1C=C + [H] (hydrogen atom), 101.5
C-C: [CH]=CC1CC1C=C + [CH2]C (ethyl radical), 100.7
C-H: C=C[C]1CC1C=CCC + [H] (hydrogen atom), 96.1
C-H: C=CC1C[C]1C=CCC + [H] (hydrogen atom), 94.3
C-H: C=CC1CC1C=C[CH]C + [H] (hydrogen atom), 83.8
C-C: [CH2]C=CC1CC1C=C + [CH3] (methyl radical), 73.8

### C=CC1CC1C=Cc1ccc(C)cc1

C-C: [CH]=CC1CC1C=C + Cc1cc[c]cc1, 117.8
C-H: C=CC1CC1C=Cc1c[c]c(C)cc1 + [H] (hydrogen atom), 113.0
C-H: C=CC1CC1C=Cc1[c]cc(C)cc1 + [H] (hydrogen atom), 112.4
C-H: [CH]=CC1CC1C=Cc1ccc(C)cc1 + [H] (hydrogen atom), 111.7
C-C: [CH]=C (vinyl radical) + Cc1ccc(C=CC2[CH]C2)cc1, 111.0
C-C: C=CC1[CH]C1 + [CH]=Cc1ccc(C)cc1, 110.3
C-H: C=CC1[CH]C1C=Cc1ccc(C)cc1 + [H] (hydrogen atom), 108.4
C-H: C=CC1CC1[C]=Cc1ccc(C)cc1 + [H] (hydrogen atom), 107.1
C-H: C=[C]C1CC1C=Cc1ccc(C)cc1 + [H] (hydrogen atom), 106.3
C-H: C=CC1CC1C=[C]c1ccc(C)cc1 + [H] (hydrogen atom), 104.8
C-C: C=CC1CC1C=Cc1cc[c]cc1 + [CH3] (methyl radical), 104.0
C-H: C=C[C]1CC1C=Cc1ccc(C)cc1 + [H] (hydrogen atom), 95.1
C-H: C=CC1C[C]1C=Cc1ccc(C)cc1 + [H] (hydrogen atom), 90.4
C-H: [CH2]c1ccc(C=CC2CC2C=C)cc1 + [H] (hydrogen atom), 88.5